**Proton affinities, computed (isolated molecules, 298.15 K, from a machine-learned potential, ±0.5 kcal/mol)**

OCC1CCN(O)C1:

ion formed: atom | proton affinity (kcal/mol)
OCC1CC[NH+](O)C1: N | 227.0
OCC1CCN([OH2+])C1: O | 207.7

COc1nc(C(C)=O)cs1:

COc1[nH+]c(C(C)=O)cs1: N | 218.9
C[OH+]c1nc(C(C)=O)cs1: O | 171.0

CN=C(C)c1ccc(C#N)cc1:

C[NH+]=C(C)c1ccc(C#N)cc1: N | 224.9
CN=C(C)c1ccc(C#[NH+])cc1: N | 197.6